**Interaction energies, computed (isolated molecules, molecules kept rigid in the shapes that they have in contact, zero with the same shapes far apart, ±0.1 kcal/mol)**

C[Si](C)(C)CF and N#Cc1ccccc1, C···C:

{"distance_angstrom": 3.18, "interaction_energy_kcal_per_mol": -1.7}
{"distance_angstrom": 3.38, "interaction_energy_kcal_per_mol": -3.5}
{"distance_angstrom": 3.58, "interaction_energy_kcal_per_mol": -3.9}
{"distance_angstrom": 3.78, "interaction_energy_kcal_per_mol": -3.7}
{"distance_angstrom": 3.98, "interaction_energy_kcal_per_mol": -3.3}
{"distance_angstrom": 4.28, "interaction_energy_kcal_per_mol": -2.5}
{"distance_angstrom": 4.58, "interaction_energy_kcal_per_mol": -1.9}
{"distance_angstrom": 5.08, "interaction_energy_kcal_per_mol": -1.2}
{"distance_angstrom": 5.58, "interaction_energy_kcal_per_mol": -0.7}
{"distance_angstrom": 6.58, "interaction_energy_kcal_per_mol": -0.3}
{"distance_angstrom": 7.58, "interaction_energy_kcal_per_mol": -0.2}
{"distance_angstrom": 9.58, "interaction_energy_kcal_per_mol": -0.1}

CN(CS)N=O and O=c1cccc[nH]1, S···C:

{"distance_angstrom": 3.28, "interaction_energy_kcal_per_mol": -6.3}
{"distance_angstrom": 3.48, "interaction_energy_kcal_per_mol": -8.6}
{"distance_angstrom": 3.68, "interaction_energy_kcal_per_mol": -9.2}
{"distance_angstrom": 3.88, "interaction_energy_kcal_per_mol": -8.8}
{"distance_angstrom": 4.08, "interaction_energy_kcal_per_mol": -8.0}
{"distance_angstrom": 4.38, "interaction_energy_kcal_per_mol": -6.6}
{"distance_angstrom": 4.68, "interaction_energy_kcal_per_mol": -5.3}
{"distance_angstrom": 5.18, "interaction_energy_kcal_per_mol": -3.6}
{"distance_angstrom": 5.68, "interaction_energy_kcal_per_mol": -2.4}
{"distance_angstrom": 6.68, "interaction_energy_kcal_per_mol": -1.3}
{"distance_angstrom": 7.68, "interaction_energy_kcal_per_mol": -0.7}
{"distance_angstrom": 9.68, "interaction_energy_kcal_per_mol": -0.3}

CC(N)=O and C#C, O···C:

{"distance_angstrom": 2.74, "interaction_energy_kcal_per_mol": -2.3}
{"distance_angstrom": 2.94, "interaction_energy_kcal_per_mol": -4.6}
{"distance_angstrom": 3.14, "interaction_energy_kcal_per_mol": -5.1}
{"distance_angstrom": 3.34, "interaction_energy_kcal_per_mol": -4.9}
{"distance_angstrom": 3.54, "interaction_energy_kcal_per_mol": -4.3}
{"distance_angstrom": 3.84, "interaction_energy_kcal_per_mol": -3.3}
{"distance_angstrom": 4.14, "interaction_energy_kcal_per_mol": -2.4}
{"distance_angstrom": 4.64, "interaction_energy_kcal_per_mol": -1.5}
{"distance_angstrom": 5.14, "interaction_energy_kcal_per_mol": -0.9}
{"distance_angstrom": 6.14, "interaction_energy_kcal_per_mol": -0.4}
{"distance_angstrom": 7.14, "interaction_energy_kcal_per_mol": -0.2}
{"distance_angstrom": 9.14, "interaction_energy_kcal_per_mol": -0.1}